Acidities (calculated, isolated molecules, 298.15 K, ±2 kJ/mol)

N#CC1CCC=CC1c1ccco1:

ion formed,atom,deprotonation enthalpy (kJ/mol)
N#C[C-]1CCC=CC1c1ccco1,C,1553

CC(=O)Nc1coc(CO)n1:

ion formed,atom,deprotonation enthalpy (kJ/mol)
CC(=O)[N-]c1coc(CO)n1,N,1437
[CH2-]C(=O)Nc1coc(CO)n1,C,1526
CC(=O)Nc1coc(C[O-])n1,O,1535

C#CCC=Cc1cccc(O)c1:

ion formed,atom,deprotonation enthalpy (kJ/mol)
C#CCC=Cc1cccc([O-])c1,O,1448
[C-]#CCC=Cc1cccc(O)c1,C,1556

COC(=O)c1cccc(OCC(=O)O)c1:

ion formed,atom,deprotonation enthalpy (kJ/mol)
COC(=O)c1cccc(OCC(=O)[O-])c1,O,1393
COC(=O)c1cccc(O[CH-]C(=O)O)c1,C,1493

C#CCC=CCC=O:

ion formed,atom,deprotonation enthalpy (kJ/mol)
C#CCC=C[CH-]C=O,C,1458
[C-]#CCC=CCC=O,C,1562